## Effects of one substituent (calculated, isolated molecules, 298.15 K, machine-learned potential, ±0.02 eV)

### Bond dissociation enthalpy

substituent,molecule,product,bond dissociation enthalpy (eV)
carbamoyl,CC(=O)Nc1c[nH]c2cc(C(N)=O)ccc12,CC(=O)Nc1c[nH]c2[c]c(C(N)=O)ccc12 + [H],4.875
dimethylamino,CC(=O)Nc1c[nH]c2cc(N(C)C)ccc12,CC(=O)Nc1c[nH]c2[c]c(N(C)C)ccc12 + [H],4.888
methylthio,CSc1ccc2c(NC(C)=O)c[nH]c2c1,CSc1[c]c2[nH]cc(NC(C)=O)c2cc1 + [H],4.898
acetyl,CC(=O)Nc1c[nH]c2cc(C(C)=O)ccc12,CC(=O)Nc1c[nH]c2[c]c(C(C)=O)ccc12 + [H],4.899
isopropyl,CC(=O)Nc1c[nH]c2cc(C(C)C)ccc12,CC(=O)Nc1c[nH]c2[c]c(C(C)C)ccc12 + [H],4.907
cyclopropyl,CC(=O)Nc1c[nH]c2cc(C3CC3)ccc12,CC(=O)Nc1c[nH]c2[c]c(C3CC3)ccc12 + [H],4.916
ethyl,CCc1ccc2c(NC(C)=O)c[nH]c2c1,CCc1[c]c2[nH]cc(NC(C)=O)c2cc1 + [H],4.925
H,CC(=O)Nc1c[nH]c2ccccc12,CC(=O)Nc1c[nH]c2[c]cccc12 + [H],4.926
aminomethyl,CC(=O)Nc1c[nH]c2cc(CN)ccc12,CC(=O)Nc1c[nH]c2[c]c(CN)ccc12 + [H],4.926
mercapto,CC(=O)Nc1c[nH]c2cc(S)ccc12,CC(=O)Nc1c[nH]c2[c]c(S)ccc12 + [H],4.941
acetoxy,CC(=O)Nc1c[nH]c2cc(OC(C)=O)ccc12,CC(=O)Nc1c[nH]c2[c]c(OC(C)=O)ccc12 + [H],4.945
acetamido,CC(=O)Nc1ccc2c(NC(C)=O)c[nH]c2c1,CC(=O)Nc1[c]c2[nH]cc(NC(C)=O)c2cc1 + [H],4.954
amino,CC(=O)Nc1c[nH]c2cc(N)ccc12,CC(=O)Nc1c[nH]c2[c]c(N)ccc12 + [H],4.963
hydroxy,CC(=O)Nc1c[nH]c2cc(O)ccc12,CC(=O)Nc1c[nH]c2[c]c(O)ccc12 + [H],4.973
carboxy,CC(=O)Nc1c[nH]c2cc(C(=O)O)ccc12,CC(=O)Nc1c[nH]c2[c]c(C(=O)O)ccc12 + [H],4.980
ethynyl,C#Cc1ccc2c(NC(C)=O)c[nH]c2c1,C#Cc1[c]c2[nH]cc(NC(C)=O)c2cc1 + [H],4.984
cyano,CC(=O)Nc1c[nH]c2cc(C#N)ccc12,CC(=O)Nc1c[nH]c2[c]c(C#N)ccc12 + [H],5.004
methylsulfonyl,CC(=O)Nc1c[nH]c2cc(S(C)(=O)=O)ccc12,CC(=O)Nc1c[nH]c2[c]c(S(C)(=O)=O)ccc12 + [H],5.016
fluoro,CC(=O)Nc1c[nH]c2cc(F)ccc12,CC(=O)Nc1c[nH]c2[c]c(F)ccc12 + [H],5.047
nitro,CC(=O)Nc1c[nH]c2cc([N+](=O)[O-])ccc12,CC(=O)Nc1c[nH]c2[c]c([N+](=O)[O-])ccc12 + [H],5.052

substituent,molecule,product,bond dissociation enthalpy (eV)
mercapto,C#CCCCCS,C#C[CH]CCCS + [H],3.833
hydroxy,C#CCCCCO,C#C[CH]CCCO + [H],3.834
dimethylphosphoryl,C#CCCCCP(C)(C)=O,C#C[CH]CCCP(C)(C)=O + [H],3.834
acetamido,C#CCCCCNC(C)=O,C#C[CH]CCCNC(C)=O + [H],3.837
cyclopropyl,C#CCCCCC1CC1,C#C[CH]CCCC1CC1 + [H],3.845
cyano,C#CCCCCC#N,C#C[CH]CCCC#N + [H],3.847
acetyl,C#CCCCCC(C)=O,C#C[CH]CCCC(C)=O + [H],3.850
ethyl,C#CCCCCCC,C#C[CH]CCCCC + [H],3.852
azido,C#CCCCCN=[N+]=[N-],C#C[CH]CCCN=[N+]=[N-] + [H],3.852
vinyl,C#CCCCCC=C,C#C[CH]CCCC=C + [H],3.853
tert-butyl,C#CCCCCC(C)(C)C,C#C[CH]CCCC(C)(C)C + [H],3.853
chloro,C#CCCCCCl,C#C[CH]CCCCl + [H],3.855
isopropyl,C#CCCCCC(C)C,C#C[CH]CCCC(C)C + [H],3.855
methylthio,C#CCCCCSC,C#C[CH]CCCSC + [H],3.858
acetoxy,C#CCCCCOC(C)=O,C#C[CH]CCCOC(C)=O + [H],3.868
methoxycarbonyl,C#CCCCCC(=O)OC,C#C[CH]CCCC(=O)OC + [H],3.868
ethynyl,C#CCCCCC#C,C#C[CH]CCCC#C + [H],3.869
amino,C#CCCCCN,C#C[CH]CCCN + [H],3.875
H,C#CCCCC,C#C[CH]CCC + [H],3.875
benzyl,C#CCCCCCc1ccccc1,C#C[CH]CCCCc1ccccc1 + [H],3.878

### Proton affinity

substituent,molecule,product,proton affinity (eV)
nitro,CC(=O)CNc1cccc([N+](=O)[O-])c1,CC(=O)C[NH2+]c1cccc([N+](=O)[O-])c1,9.096
cyano,CC(=O)CNc1cccc(C#N)c1,CC(=O)C[NH2+]c1cccc(C#N)c1,9.115
chloro,CC(=O)CNc1cccc(Cl)c1,CC(=O)C[NH2+]c1cccc(Cl)c1,9.352
bromo,CC(=O)CNc1cccc(Br)c1,CC(=O)C[NH2+]c1cccc(Br)c1,9.356
carboxy,CC(=O)CNc1cccc(C(=O)O)c1,CC(=O)C[NH2+]c1cccc(C(=O)O)c1,9.389
ethynyl,C#Cc1cccc(NCC(C)=O)c1,C#Cc1cccc([NH2+]CC(C)=O)c1,9.456
methoxycarbonyl,COC(=O)c1cccc(NCC(C)=O)c1,COC(=O)c1cccc([NH2+]CC(C)=O)c1,9.468
mercapto,CC(=O)CNc1cccc(S)c1,CC(=O)C[NH2+]c1cccc(S)c1,9.483
H,CC(=O)CNc1ccccc1,CC(=O)C[NH2+]c1ccccc1,9.538
hydroxy,CC(=O)CNc1cccc(O)c1,CC(=O)C[NH2+]c1cccc(O)c1,9.547
acetoxy,CC(=O)CNc1cccc(OC(C)=O)c1,CC(=O)C[NH2+]c1cccc(OC(C)=O)c1,9.567
methylthio,CSc1cccc(NCC(C)=O)c1,CSc1cccc([NH2+]CC(C)=O)c1,9.577
methyl,CC(=O)CNc1cccc(C)c1,CC(=O)C[NH2+]c1cccc(C)c1,9.610
isopropyl,CC(=O)CNc1cccc(C(C)C)c1,CC(=O)C[NH2+]c1cccc(C(C)C)c1,9.641
cyclopropyl,CC(=O)CNc1cccc(C2CC2)c1,CC(=O)C[NH2+]c1cccc(C2CC2)c1,9.655
tert-butyl,CC(=O)CNc1cccc(C(C)(C)C)c1,CC(=O)C[NH2+]c1cccc(C(C)(C)C)c1,9.663
hydroxymethyl,CC(=O)CNc1cccc(CO)c1,CC(=O)C[NH2+]c1cccc(CO)c1,9.664
acetamido,CC(=O)CNc1cccc(NC(C)=O)c1,CC(=O)C[NH2+]c1cccc(NC(C)=O)c1,9.676
amino,CC(=O)CNc1cccc(N)c1,CC(=O)C[NH2+]c1cccc(N)c1,9.694
benzyl,CC(=O)CNc1cccc(Cc2ccccc2)c1,CC(=O)C[NH2+]c1cccc(Cc2ccccc2)c1,9.702